Effects of one substituent, calculated (gas phase, 298.15 K, from a machine-learned potential, ±0.5 kcal/mol):

**Bond dissociation enthalpy**

{"substituent": "ethyl", "molecule": "CCCC(O)CF", "product": "CCCC(O)[CH]F + [H]", "bond_dissociation_enthalpy_kcal_per_mol": 101.1}
{"substituent": "ethynyl", "molecule": "C#CCC(O)CF", "product": "C#CCC(O)[CH]F + [H]", "bond_dissociation_enthalpy_kcal_per_mol": 101.5}
{"substituent": "formyl", "molecule": "O=CCC(O)CF", "product": "O=CCC(O)[CH]F + [H]", "bond_dissociation_enthalpy_kcal_per_mol": 101.1}
{"substituent": "hydroxy", "molecule": "OCC(O)CF", "product": "OCC(O)[CH]F + [H]", "bond_dissociation_enthalpy_kcal_per_mol": 101.0}
{"substituent": "cyano", "molecule": "N#CCC(O)CF", "product": "N#CCC(O)[CH]F + [H]", "bond_dissociation_enthalpy_kcal_per_mol": 101.7}
{"substituent": "carbamoyl", "molecule": "NC(=O)CC(O)CF", "product": "NC(=O)CC(O)[CH]F + [H]", "bond_dissociation_enthalpy_kcal_per_mol": 101.2}
{"substituent": "fluoro", "molecule": "OC(CF)CF", "product": "OC([CH]F)CF + [H]", "bond_dissociation_enthalpy_kcal_per_mol": 101.1}
{"substituent": "methyl", "molecule": "CCC(O)CF", "product": "CCC(O)[CH]F + [H]", "bond_dissociation_enthalpy_kcal_per_mol": 101.3}
{"substituent": "dimethylamino", "molecule": "CN(C)CC(O)CF", "product": "CN(C)CC(O)[CH]F + [H]", "bond_dissociation_enthalpy_kcal_per_mol": 100.8}
{"substituent": "methoxy", "molecule": "COCC(O)CF", "product": "COCC(O)[CH]F + [H]", "bond_dissociation_enthalpy_kcal_per_mol": 101.3}
{"substituent": "chloro", "molecule": "OC(CF)CCl", "product": "OC([CH]F)CCl + [H]", "bond_dissociation_enthalpy_kcal_per_mol": 101.0}
{"substituent": "methylthio", "molecule": "CSCC(O)CF", "product": "CSCC(O)[CH]F + [H]", "bond_dissociation_enthalpy_kcal_per_mol": 100.6}

{"substituent": "tert-butyl", "molecule": "CC(=O)OC(C)CC(C)(C)C", "product": "C[CH]OC(C)=O + [CH2]C(C)(C)C", "bond_dissociation_enthalpy_kcal_per_mol": 88.2}
{"substituent": "cyano", "molecule": "CC(=O)OC(C)CC#N", "product": "C[CH]OC(C)=O + [CH2]C#N", "bond_dissociation_enthalpy_kcal_per_mol": 82.4}
{"substituent": "dimethylamino", "molecule": "CC(=O)OC(C)CN(C)C", "product": "C[CH]OC(C)=O + [CH2]N(C)C", "bond_dissociation_enthalpy_kcal_per_mol": 80.8}
{"substituent": "acetoxy", "molecule": "CC(=O)OCC(C)OC(C)=O", "product": "[CH2]OC(C)=O + C[CH]OC(C)=O", "bond_dissociation_enthalpy_kcal_per_mol": 89.4}
{"substituent": "vinyl", "molecule": "C=CCC(C)OC(C)=O", "product": "[CH2]C=C + C[CH]OC(C)=O", "bond_dissociation_enthalpy_kcal_per_mol": 74.5}
{"substituent": "methyl", "molecule": "CCC(C)OC(C)=O", "product": "[CH2]C + C[CH]OC(C)=O", "bond_dissociation_enthalpy_kcal_per_mol": 88.7}
{"substituent": "amino", "molecule": "CC(=O)OC(C)CN", "product": "C[CH]OC(C)=O + [CH2]N", "bond_dissociation_enthalpy_kcal_per_mol": 82.5}
{"substituent": "mercapto", "molecule": "CC(=O)OC(C)CS", "product": "C[CH]OC(C)=O + [CH2]S", "bond_dissociation_enthalpy_kcal_per_mol": 83.1}
{"substituent": "aminomethyl", "molecule": "CC(=O)OC(C)CCN", "product": "C[CH]OC(C)=O + [CH2]CN", "bond_dissociation_enthalpy_kcal_per_mol": 90.7}
{"substituent": "ethynyl", "molecule": "C#CCC(C)OC(C)=O", "product": "C#C[CH2] + C[CH]OC(C)=O", "bond_dissociation_enthalpy_kcal_per_mol": 78.1}
{"substituent": "chloro", "molecule": "CC(=O)OC(C)CCl", "product": "C[CH]OC(C)=O + [CH2]Cl", "bond_dissociation_enthalpy_kcal_per_mol": 87.2}
{"substituent": "benzyl", "molecule": "CC(=O)OC(C)CCc1ccccc1", "product": "C[CH]OC(C)=O + [CH2]Cc1ccccc1", "bond_dissociation_enthalpy_kcal_per_mol": 90.3}

**Proton affinity**

{"substituent": "bromo", "molecule": "CS(=O)(=O)c1cccnc1Br", "product": "CS(=O)(=O)c1ccc[nH+]c1Br", "proton_affinity_kcal_per_mol": 210.3}
{"substituent": "benzyl", "molecule": "CS(=O)(=O)c1cccnc1Cc1ccccc1", "product": "CS(=O)(=O)c1ccc[nH+]c1Cc1ccccc1", "proton_affinity_kcal_per_mol": 222.5}
{"substituent": "hydroperoxy", "molecule": "CS(=O)(=O)c1cccnc1OO", "product": "CS(=O)(=O)c1ccc[nH+]c1OO", "proton_affinity_kcal_per_mol": 210.6}
{"substituent": "dimethylamino", "molecule": "CN(C)c1ncccc1S(C)(=O)=O", "product": "CN(C)c1[nH+]cccc1S(C)(=O)=O", "proton_affinity_kcal_per_mol": 220.1}
{"substituent": "hydroxy", "molecule": "CS(=O)(=O)c1cccnc1O", "product": "CS(=O)(=O)c1ccc[nH+]c1O", "proton_affinity_kcal_per_mol": 217.6}
{"substituent": "dimethoxyphosphoryloxy", "molecule": "COP(=O)(OC)Oc1ncccc1S(C)(=O)=O", "product": "COP(=O)(OC)Oc1[nH+]cccc1S(C)(=O)=O", "proton_affinity_kcal_per_mol": 221.2}
{"substituent": "ethynyl", "molecule": "C#Cc1ncccc1S(C)(=O)=O", "product": "C#Cc1[nH+]cccc1S(C)(=O)=O", "proton_affinity_kcal_per_mol": 215.3}
{"substituent": "tert-butyl", "molecule": "CC(C)(C)c1ncccc1S(C)(=O)=O", "product": "CC(C)(C)c1[nH+]cccc1S(C)(=O)=O", "proton_affinity_kcal_per_mol": 223.0}
{"substituent": "isopropyl", "molecule": "CC(C)c1ncccc1S(C)(=O)=O", "product": "CC(C)c1[nH+]cccc1S(C)(=O)=O", "proton_affinity_kcal_per_mol": 220.5}
{"substituent": "phosphono", "molecule": "CS(=O)(=O)c1cccnc1P(=O)(O)O", "product": "CS(=O)(=O)c1ccc[nH+]c1P(=O)(O)O", "proton_affinity_kcal_per_mol": 213.7}
{"substituent": "H", "molecule": "3-methylsulfonylpyridine, CS(=O)(=O)c1cccnc1", "product": "CS(=O)(=O)c1ccc[nH+]c1", "proton_affinity_kcal_per_mol": 214.1}
{"substituent": "4-chlorophenyl", "molecule": "CS(=O)(=O)c1cccnc1-c1ccc(Cl)cc1", "product": "CS(=O)(=O)c1ccc[nH+]c1-c1ccc(Cl)cc1", "proton_affinity_kcal_per_mol": 219.2}